**Geometry and vibrations (calculated, isolated molecules, Å, at the energy minimum)**

C=C[C@@H]1CC[C@H](Br)[C@@H](C=O)C1, C9H13BrO

Harmonic vibrations (cm^-1): 59, 74, 82, 149, 158, 184, 206, 267, 298, 348, 364, 426, 485, 498, 545, 673, 690, 738, 797, 831, 876, 901, 937, 941, 966, 1014, 1014, 1021, 1058, 1085, 1097, 1151, 1166, 1178, 1212, 1233, 1266, 1295, 1311, 1327, 1331, 1352, 1370, 1386, 1393, 1397, 1422, 1466, 1486, 1488, 1501, 1693, 1775, 2915, 3002, 3025, 3036, 3040, 3043, 3085, 3091, 3103, 3132, 3134, 3144, 3235
Zero-point energy: 127.2 kcal/mol
Entropy at 298.15 K (vibrations below 60 cm^-1 counted as 60): 446.1 J/(mol K)
Rotational constants (GHz): 1.058, 0.542, 0.425

24
C=C[C@@H]1CC[C@H](Br)[C@@H](C=O)C1 C9H13BrO
C -0.6109 -1.1977 0.6208
C 0.5436 -1.8421 -0.1353
C 1.6366 0.4307 -0.3747
C -0.8387 0.2458 0.1642
H 2.5387 0.9900 -0.1050
H -3.2308 1.2804 -0.7348
C 0.4458 1.0577 0.3571
H -3.8757 1.7878 0.9207
H 0.2972 -1.9025 -1.1986
Br 2.5662 -1.1767 1.7820
H 0.7210 -2.8572 0.2166
H -1.5213 -1.7775 0.4679
H -0.4008 -1.2037 1.6936
H 0.2959 2.0808 0.0051
C 1.8298 -1.0402 -0.0367
H 1.2982 1.6830 -2.1610
H -1.8555 0.9502 1.9836
H 2.6030 -1.4741 -0.6626
C -3.0850 1.3405 0.3361
C -1.9736 0.8780 0.9060
H 0.6788 1.1165 1.4221
O 1.5488 -0.2362 -2.6994
H -1.0918 0.2339 -0.9027
C 1.4804 0.6326 -1.8650

C=C[C@@H]1CC[C@@H](C(=O)O)[C@H](C(=O)O)C1, C10H14O4

Harmonic vibrations (cm^-1): 31, 65, 73, 80, 118, 137, 160, 202, 254, 265, 291, 341, 355, 389, 452, 472, 542, 570, 589, 597, 649, 654, 673, 749, 761, 809, 861, 890, 914, 938, 965, 975, 1004, 1025, 1054, 1067, 1073, 1116, 1127, 1134, 1164, 1179, 1211, 1241, 1266, 1283, 1301, 1313, 1318, 1332, 1344, 1366, 1373, 1379, 1412, 1415, 1445, 1459, 1492, 1500, 1507, 1692, 1810, 1813, 2986, 3022, 3027, 3030, 3063, 3074, 3082, 3093, 3099, 3136, 3157, 3243, 3771, 3773
Zero-point energy: 146.7 kcal/mol
Entropy at 298.15 K (vibrations below 60 cm^-1 counted as 60): 486.6 J/(mol K)
Rotational constants (GHz): 1.003, 0.487, 0.363

28
C=C[C@@H]1CC[C@@H](C(=O)O)[C@H](C(=O)O)C1 C10H14O4
H -2.0971 -2.1527 -3.1009
C 3.8247 0.4002 0.2495
H 1.5845 1.6054 1.5779
C 0.6033 -0.4564 -1.0166
C -0.4508 0.9500 1.3305
H 1.0576 1.6169 -0.8397
H -1.2382 0.6183 -1.3161
H 3.6295 0.4174 1.3124
H -4.0374 -0.0467 2.1858
C -2.7132 0.0352 0.8756
C 1.0476 0.7737 1.1192
C -0.9067 -0.2892 -0.8075
O -2.1212 -2.3745 -0.8410
O -3.0932 -0.2427 2.1376
H 3.1125 0.4988 -1.7056
H 0.8208 -0.5000 -2.0841
H -0.6856 0.9855 2.3937
H 0.9274 -1.4054 -0.5784
H 4.8525 0.2795 -0.0595
C -1.2379 -0.1911 0.6739
C -1.6317 -1.4502 -1.4372
H 1.3791 -0.1400 1.6214
C 1.3879 0.6850 -0.3623
H -0.7737 1.8999 0.8940
C 2.8517 0.5254 -0.6519
O -3.4764 0.4540 0.0439
H -0.9790 -1.1303 1.1668
O -1.6370 -1.3664 -2.7817

C=C[C@@H]1CC[C@@H](C(C)(C)C)[C@H](C)C1, C13H24

Harmonic vibrations (cm^-1): 56, 70, 87, 143, 180, 200, 215, 249, 258, 269, 287, 303, 330, 341, 356, 364, 390, 419, 434, 450, 478, 502, 536, 568, 684, 760, 797, 857, 889, 908, 931, 933, 944, 948, 958, 964, 986, 1006, 1020, 1027, 1037, 1055, 1070, 1095, 1118, 1122, 1163, 1183, 1184, 1227, 1252, 1265, 1270, 1283, 1303, 1313, 1319, 1340, 1345, 1354, 1375, 1385, 1391, 1397, 1404, 1405, 1415, 1431, 1465, 1483, 1485, 1491, 1494, 1497, 1498, 1507, 1513, 1517, 1528, 1532, 1691, 2968, 2994, 3002, 3008, 3011, 3018, 3025, 3030, 3032, 3034, 3061, 3070, 3091, 3096, 3097, 3101, 3106, 3116, 3118, 3127, 3134, 3142, 3169, 3233
Zero-point energy: 216.0 kcal/mol
Entropy at 298.15 K (vibrations below 60 cm^-1 counted as 60): 487.8 J/(mol K)
Rotational constants (GHz): 1.532, 0.440, 0.383

37
C=C[C@@H]1CC[C@@H](C(C)(C)C)[C@H](C)C1 C13H24
C -1.5366 -1.5666 0.0071
H -1.7141 0.4161 0.8143
H 1.0450 3.4219 -2.0234
H 0.0190 3.8405 0.2463
C -0.5564 -3.5906 1.0911
H -2.5427 -1.8555 0.3166
H 1.6163 -1.9592 1.2988
C 1.0872 2.3526 -1.8098
H 0.1663 -0.0465 -1.5358
H -0.3573 -4.1305 0.1690
H -2.2002 0.2596 -0.8615
H 1.1321 -2.0670 -0.3851
C 2.4369 0.2484 0.1628
H -2.1972 2.3707 -0.8602
H -1.0210 -3.7649 3.1366
C -0.0591 0.4361 -0.5736
C -1.4494 -0.0536 -0.1397
H -1.5447 1.8292 -2.4120
C -0.5101 -2.0984 0.9997
C -0.8196 -4.2751 2.2034
C 0.8722 -1.6117 0.5786
H 0.9639 1.8210 -2.7552
H -0.7359 -1.6858 1.9895
H -0.6819 2.5140 1.1688
H 2.0784 2.1316 -1.4296
H 3.0768 -0.2953 0.8591
H -1.2312 3.4666 -1.8389
C -0.0387 1.9754 -0.8394
H -1.3578 -2.0341 -0.9674
H 2.7154 -0.0561 -0.8477
C -1.3357 2.4277 -1.5234
H 2.6630 1.3051 0.2739
C 0.9755 -0.0879 0.4492
C 0.1039 2.7733 0.4578
H 1.0651 2.6070 0.9417
H -0.8404 -5.3553 2.2134
H 0.7130 0.3371 1.4252

C=C[C@@H]1CC[C@H](C(C)(C)C)[C@@H](C)C1, C13H24

Harmonic vibrations (cm^-1): 52, 68, 77, 146, 180, 208, 226, 237, 262, 274, 285, 298, 331, 341, 356, 361, 379, 406, 456, 464, 476, 498, 565, 661, 675, 753, 808, 828, 872, 887, 929, 932, 940, 950, 952, 959, 986, 994, 1020, 1026, 1040, 1045, 1047, 1094, 1110, 1118, 1162, 1173, 1197, 1228, 1234, 1260, 1279, 1287, 1301, 1322, 1333, 1337, 1355, 1372, 1376, 1392, 1396, 1400, 1401, 1410, 1414, 1431, 1464, 1485, 1485, 1490, 1494, 1500, 1502, 1510, 1511, 1517, 1520, 1529, 1692, 2990, 3017, 3022, 3024, 3025, 3030, 3032, 3033, 3035, 3042, 3075, 3081, 3094, 3096, 3098, 3102, 3104, 3107, 3108, 3110, 3124, 3126, 3141, 3232
Zero-point energy: 216.1 kcal/mol
Entropy at 298.15 K (vibrations below 60 cm^-1 counted as 60): 487.4 J/(mol K)
Rotational constants (GHz): 1.323, 0.496, 0.450

37
C=C[C@@H]1CC[C@H](C(C)(C)C)[C@@H](C)C1 C13H24
H 0.1547 1.0367 1.8393
H -1.9901 -2.3921 -0.4460
H -1.2565 -3.1505 0.9722
H -0.1695 2.1960 -2.8176
C -2.2929 0.1064 0.5320
C 0.1278 -0.8311 0.7615
C 1.0749 0.9413 -1.5079
C 0.7060 0.5809 1.0132
H 1.1116 2.4512 0.0294
H 2.8683 2.1760 -3.2089
H -1.1409 -0.0141 3.0571
H 2.5805 1.4805 1.6375
C -1.5225 -0.9438 2.6351
H 1.6502 -1.5512 -0.5554
C 0.3609 -0.3835 -1.7739
H 0.7387 -0.8244 -2.6984
C 1.8309 2.4369 -3.3748
H -3.3254 -0.0973 0.8222
C 0.5694 1.5277 -0.1882
H 1.6156 3.1381 -4.1681
C 2.1662 0.4880 1.4565
H 0.6176 -1.4922 1.4863
H -2.2569 0.1406 -0.5556
H -2.9013 -2.5156 1.0544
H 2.1489 0.7428 -1.4300
H -2.5715 -1.0312 2.9223
C -1.9077 -2.3399 0.6394
H -0.9776 -1.7714 3.0923
C 0.5766 -1.3496 -0.6154
C -1.3847 -0.9813 1.1088
H -0.7038 -0.1913 -1.9308
H 2.2531 -0.0893 2.3771
H -0.4756 1.8088 -0.3302
H 2.7876 0.0035 0.7031
C 0.8621 1.9118 -2.6258
H 0.1104 -2.3098 -0.8293
H -2.0349 1.0926 0.9167

C=C[C@@H]1CC[C@H](C(C)(C)C)[C@H](C)C1, C13H24

Harmonic vibrations (cm^-1): 81, 84, 115, 145, 193, 214, 222, 249, 260, 277, 289, 306, 309, 338, 356, 365, 386, 408, 445, 461, 489, 554, 582, 610, 705, 767, 798, 815, 877, 884, 927, 930, 934, 947, 951, 959, 988, 996, 1022, 1027, 1037, 1048, 1054, 1078, 1111, 1127, 1134, 1146, 1202, 1214, 1241, 1267, 1273, 1280, 1311, 1326, 1333, 1354, 1361, 1374, 1381, 1390, 1393, 1401, 1404, 1410, 1425, 1431, 1454, 1484, 1486, 1489, 1494, 1497, 1507, 1509, 1513, 1518, 1520, 1527, 1688, 2965, 2993, 3014, 3023, 3026, 3027, 3036, 3037, 3041, 3048, 3058, 3074, 3089, 3093, 3098, 3103, 3107, 3111, 3114, 3126, 3134, 3140, 3152, 3236
Zero-point energy: 216.3 kcal/mol
Entropy at 298.15 K (vibrations below 60 cm^-1 counted as 60): 477.8 J/(mol K)
Rotational constants (GHz): 1.354, 0.525, 0.499

37
C=C[C@@H]1CC[C@H](C(C)(C)C)[C@H](C)C1 C13H24
H 1.2712 -0.2206 3.2742
C -0.2250 -1.2422 -0.3436
H -2.1183 -1.7588 0.5184
H -0.0598 -1.6449 -2.4570
H 1.4671 -1.2008 -1.7130
H 2.3636 -1.9663 0.1607
H 1.7394 -2.2078 1.7952
C 2.4643 0.7763 0.2066
C -0.4844 1.1249 0.4744
H 0.2587 0.0348 -2.0572
C -1.7569 -1.3281 -0.4199
H 2.0938 1.8006 0.2412
H 3.5076 0.7935 0.5271
H -0.1164 1.5171 -0.4752
H 1.3279 1.4232 2.6313
C -2.1752 1.7585 -2.4453
H -2.1724 2.0052 -3.4975
C 0.1581 -0.2352 0.7619
H 2.8189 0.5144 2.8484
H 2.4402 0.4435 -0.8285
C -2.3926 0.5077 -2.0402
H -0.2017 1.8472 1.2414
H -0.3300 -0.6230 1.6675
C -2.4789 0.0122 -0.6209
H -2.4619 1.9896 0.2600
C 0.3996 -0.9885 -1.7162
H 3.3187 -1.4605 1.5505
H -2.0429 -2.0221 -1.2150
H -2.5646 -0.2523 -2.7976
C -2.0059 1.0130 0.4302
H -3.5429 -0.1855 -0.4460
C 1.7711 0.4307 2.5553
H 0.1111 -2.2305 -0.0197
C 1.6628 -0.1384 1.1363
H -1.9904 2.5667 -1.7515
C 2.3037 -1.5265 1.1554
H -2.3575 0.6727 1.4083

C=C[C@@H]1CC[C@H](C(N)=O)[C@@H](Br)C1, C9H14BrNO

Harmonic vibrations (cm^-1): 42, 58, 91, 114, 124, 186, 201, 264, 286, 306, 344, 384, 400, 422, 473, 507, 559, 564, 642, 691, 740, 754, 816, 850, 877, 928, 941, 951, 973, 1024, 1028, 1059, 1069, 1092, 1097, 1123, 1156, 1178, 1210, 1231, 1245, 1288, 1316, 1317, 1340, 1354, 1368, 1374, 1384, 1396, 1436, 1458, 1490, 1498, 1505, 1633, 1692, 1771, 3011, 3028, 3032, 3045, 3048, 3076, 3098, 3098, 3132, 3132, 3153, 3238, 3589, 3722
Zero-point energy: 138.7 kcal/mol
Entropy at 298.15 K (vibrations below 60 cm^-1 counted as 60): 466.1 J/(mol K)
Rotational constants (GHz): 0.840, 0.550, 0.411

26
C=C[C@@H]1CC[C@H](C(N)=O)[C@@H](Br)C1 C9H14BrNO
C 0.3439 0.7035 2.9537
C 0.5937 -1.0072 0.1078
C -1.4198 -1.7277 -1.1714
H -0.4662 2.7316 -0.3358
N -1.4937 -2.3452 -2.3830
H 2.2796 -0.2143 1.1786
H -1.6290 0.5731 0.1457
C -1.0103 0.6876 -0.7460
H -0.2771 2.4769 2.0639
H -0.6924 -2.3345 -2.9863
H 1.7898 2.1842 0.5966
C 0.0289 1.7807 -0.5403
H -1.6769 0.9427 -1.5709
Br 1.5217 -2.6933 -0.2799
H 2.2660 0.1459 -0.5364
H -2.1056 -3.1406 -2.4415
C -0.3437 -0.6631 -1.0380
C 1.6326 0.0735 0.3505
H 0.6069 1.9131 -1.4591
C 0.9880 1.4386 0.6060
H -0.1770 0.9119 3.8766
C 0.2981 1.5642 1.9381
H 0.8955 -0.2253 2.9038
O -2.1955 -1.9613 -0.2656
H 0.0037 -1.2253 0.9939
H 0.2391 -0.5897 -1.9609